## Calculated vibrations (gas phase, harmonic)

### C[S@](=O)COC(=O)/C=C\C(F)F, C6H8F2O3S

Frequencies (harmonic, cm-1): 18, 22, 56, 62, 86, 141, 206, 235, 252, 265, 274, 337, 378, 388, 457, 487, 555, 634, 666, 701, 729, 741, 843, 863, 941, 956, 999, 1017, 1050, 1091, 1098, 1126, 1135, 1214, 1252, 1292, 1330, 1349, 1368, 1398, 1446, 1449, 1464, 1481, 1719, 1784, 3049, 3081, 3156, 3161, 3165, 3180, 3193, 3213
Zero-point energy: 3.878 eV
Entropy at 298.15 K (vibrations below 60 cm^-1 counted as 60): 480.5 J/(mol K)
Rotational constants (GHz): 2.141, 0.312, 0.302

### C[S@](=O)COC(=O)/C=C/C1CCC1, C9H14O3S

Frequencies (harmonic, cm-1): 23, 35, 45, 59, 88, 97, 148, 170, 206, 237, 242, 281, 322, 352, 363, 386, 428, 538, 629, 680, 714, 720, 774, 790, 800, 872, 891, 914, 939, 941, 951, 952, 992, 1015, 1029, 1043, 1065, 1107, 1112, 1161, 1208, 1210, 1240, 1259, 1260, 1262, 1270, 1285, 1302, 1320, 1328, 1344, 1397, 1456, 1459, 1475, 1483, 1492, 1518, 1704, 1796, 3044, 3060, 3060, 3068, 3072, 3084, 3122, 3126, 3139, 3148, 3151, 3161, 3166, 3196
Zero-point energy: 6.000 eV
Entropy at 298.15 K (vibrations below 60 cm^-1 counted as 60): 508.6 J/(mol K)
Rotational constants (GHz): 2.300, 0.215, 0.210

### C[S@](=O)COC(=O)/C=C\C1CCC1, C9H14O3S

Frequencies (harmonic, cm-1): 28, 32, 53, 61, 100, 117, 173, 182, 237, 243, 253, 312, 336, 352, 382, 417, 500, 604, 608, 661, 698, 703, 731, 795, 809, 819, 847, 915, 935, 940, 954, 968, 983, 1006, 1008, 1040, 1075, 1103, 1119, 1137, 1204, 1229, 1247, 1257, 1264, 1276, 1277, 1289, 1294, 1333, 1350, 1371, 1438, 1446, 1454, 1479, 1481, 1490, 1516, 1668, 1778, 3048, 3049, 3057, 3074, 3077, 3106, 3119, 3126, 3131, 3140, 3153, 3155, 3164, 3204
Zero-point energy: 6.012 eV
Entropy at 298.15 K (vibrations below 60 cm^-1 counted as 60): 497.5 J/(mol K)
Rotational constants (GHz): 0.927, 0.532, 0.398

### C[S@](=O)COC(=O)/C=C/Oc1ccccc1, C11H12O4S

Frequencies (harmonic, cm-1): 19, 31, 38, 57, 71, 94, 154, 170, 228, 231, 252, 266, 272, 304, 337, 367, 413, 421, 489, 520, 550, 608, 623, 659, 696, 704, 730, 744, 772, 825, 841, 860, 872, 917, 937, 956, 983, 992, 1002, 1004, 1019, 1045, 1092, 1101, 1129, 1171, 1182, 1197, 1242, 1263, 1286, 1312, 1327, 1334, 1348, 1358, 1362, 1447, 1451, 1480, 1493, 1530, 1642, 1645, 1696, 1782, 3048, 3076, 3153, 3156, 3164, 3189, 3194, 3200, 3206, 3212, 3217, 3231
Zero-point energy: 5.827 eV
Entropy at 298.15 K (vibrations below 60 cm^-1 counted as 60): 532.8 J/(mol K)
Rotational constants (GHz): 0.894, 0.204, 0.176